# Conformers, computed (isolated molecules, atoms numbered as in the SMILES, hydrogens last, ±0.004 eV)

## CN(C)C#C[C@]12CCC[C@H]1COCC2

| conformer | shape | relative energy (eV) |
| --- | --- | --- |
| 1 | C5 on C6 equatorial; C7 on C6 axial; C9 on C10 equatorial | 0.000 |
| 2 | differs in other angles | 0.121 |
| 3 | differs in other angles | 0.140 |
| 4 | differs in other angles | 0.199 |
| 5 | differs in other angles | 0.314 |

## CN(c1ccccc1)[C@H]1NCCCS1

| conformer | shape | relative energy (eV) |
| --- | --- | --- |
| 1 | C1-N2-C3-C4 31°; C1-N2-C9-N10 -54°; N2 on C9 equatorial | 0.000 |
| 2 | C1-N2-C3-C4 8°; C1-N2-C9-N10 -48°; N2 on C9 equatorial | 0.000 |
| 3 | C1-N2-C3-C4 -147°; C1-N2-C9-N10 166°; N2 on C9 equatorial | 0.044 |
| 4 | C1-N2-C3-C4 177°; C1-N2-C9-N10 141°; N2 on C9 equatorial | 0.069 |
| 5 | C1-N2-C3-C4 -12°; C1-N2-C9-N10 -65° | 0.086 |